Calculated isomers (gas phase, 298.15 K, from a machine-learned potential, ±0.014 eV):

C15H20N4O2

isomer: enthalpy above the lowest of these (eV)
- C(#C[C@@]12CCCCCO[C@@H]1CCNCO2)c1cnncn1: 0.119
- C(#C[C@@]12CCCCCO[C@H]1CCNCO2)c1cnncn1: 0.000

C10H14O3

- C=C(C)[C@@H]1CC[C@H](CC(=O)O)C1=O: 0.068
- C=C(C)[C@@H]1CC[C@@H](CC(=O)O)C1=O: 0.000

C12H15NO2

- C=C[C@@H](O)OC/C=C\c1ccc(N)cc1: 0.092
- C=C[C@@H](O)OC/C=C/c1ccc(N)cc1: 0.000

C4H5NO3

- O=[N+]([O-])C=C=CCO: 3.742
- O=[N+]([O-])CC=C=CO: 3.627
- C/C(C=O)=C\[N+](=O)[O-]: 2.574
- C/C(=C\C=O)[N+](=O)[O-]: 2.557
- CC(=O)/C=C/[N+](=O)[O-]: 2.432
- N#C[C@@H](O)[C@@H](O)C=O: 0.000

C7H11ClN2

- N#C[C@@](N)(CCl)C1CCC1: 1.216
- CC(C)(C)c1cc(Cl)[nH]n1: 0.570
- CC(C)(C)c1cc(Cl)n[nH]1: 0.516
- CC(C)(C)c1c[nH]c(Cl)n1: 0.000

C16H26N4O2

- CN[C@@](C)(c1ncccn1)[C@@](CO)(C(C)=O)[C@H]1CCC[C@H]1N: 0.150
- CN[C@@](C)(c1ncccn1)[C@](CO)(C(C)=O)[C@@H]1CCC[C@@H]1N: 0.094
- CN[C@@](C)(c1ncccn1)[C@@](CO)(C(C)=O)[C@H]1CCC[C@@H]1N: 0.043
- CN[C@@](C)(c1ncccn1)[C@](CO)(C(C)=O)[C@@H]1CCC[C@H]1N: 0.000